# Bond strengths of OCc1ccnc(C(F)(F)F)c1 (computed, gas phase, 298.15 K, ±0.5 kcal/mol)

{"bond": "C-O", "radicals_formed": "[OH] + [CH2]c1ccnc(C(F)(F)F)c1", "bond_dissociation_enthalpy_kcal_per_mol": 81.9}
{"bond": "C-H", "radicals_formed": "O[CH]c1ccnc(C(F)(F)F)c1 + [H]", "bond_dissociation_enthalpy_kcal_per_mol": 82.1}
{"bond": "C-C", "radicals_formed": "[CH2]O + FC(F)(F)c1c[c]ccn1", "bond_dissociation_enthalpy_kcal_per_mol": 99.6}
{"bond": "C-C", "radicals_formed": "OCc1c[c]ncc1 + F[C](F)F", "bond_dissociation_enthalpy_kcal_per_mol": 104.5}
{"bond": "O-H", "radicals_formed": "[O]Cc1ccnc(C(F)(F)F)c1 + [H]", "bond_dissociation_enthalpy_kcal_per_mol": 105.3}
{"bond": "C-H", "radicals_formed": "OCc1c[c]nc(C(F)(F)F)c1 + [H]", "bond_dissociation_enthalpy_kcal_per_mol": 108.2}
{"bond": "C-H", "radicals_formed": "OCc1[c]cnc(C(F)(F)F)c1 + [H]", "bond_dissociation_enthalpy_kcal_per_mol": 113.9}
{"bond": "C-H", "radicals_formed": "OCc1[c]c(C(F)(F)F)ncc1 + [H]", "bond_dissociation_enthalpy_kcal_per_mol": 114.2}
{"bond": "C-F", "radicals_formed": "OCc1ccnc([C](F)F)c1 + [F]", "bond_dissociation_enthalpy_kcal_per_mol": 119.1}